# Geometry (computed, isolated molecules, Å, at the energy minimum)

41
C15H22N2O2
N 0.610 2.915 -1.458
C 0.379 0.991 0.842
C -0.841 0.457 -1.280
C -3.232 -1.895 0.534
C -0.791 0.355 -2.796
H -2.885 0.035 -3.088
C 3.163 -0.224 2.990
H 1.651 1.351 -2.184
H -1.974 0.417 -4.577
H 1.244 3.686 -1.304
H 1.117 -0.250 -0.756
H 0.278 2.992 -2.414
N 1.358 1.705 -1.283
O 0.224 0.048 -3.390
H -2.351 1.682 -3.381
C -2.082 0.633 -3.519
H 1.475 -0.178 4.349
H -3.140 -4.039 0.616
H 4.060 0.379 2.846
C -1.552 -3.213 -0.571
H 3.455 -1.181 3.418
C 1.686 0.997 1.606
C 2.156 0.521 3.855
H -0.088 -2.118 -1.695
H 2.620 1.147 4.616
H 2.357 1.746 1.177
C -2.645 -0.735 0.038
C -1.504 -0.801 -0.760
H -4.112 -1.827 1.158
H 1.664 -1.154 1.735
H -1.477 1.309 -1.026
H -3.067 0.231 0.283
O 1.410 1.354 2.969
H -0.284 0.259 1.307
C 2.399 -0.347 1.677
C -0.966 -2.053 -1.065
H -1.124 -4.175 -0.815
H -0.094 1.971 0.934
C 0.546 0.674 -0.638
H 3.042 -0.523 0.817
C -2.686 -3.137 0.231

Structure: CC(=O)[C@@H](c1ccccc1)[C@H](C[C@@H]1CCCO1)NN